Bonds broken and formed (calculated, gas phase, 298.15 K, bond dissociation enthalpies in kcal/mol, machine-learned potential, ±0.6 kcal/mol)

O=[N+]([O-])CC=C=CCc1ccccc1 + chloromethane, CCl → CC=C=CC[N+](=O)[O-] + chloromethylbenzene, ClCc1ccccc1: ΔH -0.1 kcal/mol
  broken: C-C in O=[N+]([O-])CC=C=CCc1ccccc1 68.7, C-Cl in chloromethane, CCl 83.6
  formed: C-C in CC=C=CC[N+](=O)[O-] 80.8, C-Cl in chloromethylbenzene, ClCc1ccccc1 71.6